## Conformers of NCCC(=S)OCC(F)(F)F (calculated, gas phase, atoms numbered as in the SMILES, hydrogens last, machine-learned potential, ±0.4 kJ/mol)

conformer: shape, relative energy (kJ/mol)
1: H12-N1-C2-C3 -58°; N1-C2-C3-C4 67°; C2-C3-C4-S5 -94°; C3-C4-O6-C7 -177°; C4-O6-C7-C8 -179°, 0.0
2: H12-N1-C2-C3 176°; N1-C2-C3-C4 -55°; C2-C3-C4-S5 -74°; C3-C4-O6-C7 -175°; C4-O6-C7-C8 176°, 0.3
3: H12-N1-C2-C3 176°; N1-C2-C3-C4 -55°; C2-C3-C4-S5 127°; C3-C4-O6-C7 178°; C4-O6-C7-C8 -178°, 0.4
4: H12-N1-C2-C3 -59°; N1-C2-C3-C4 180°; C2-C3-C4-S5 96°; C3-C4-O6-C7 177°; C4-O6-C7-C8 -179°, 1.9
5: H12-N1-C2-C3 172°; N1-C2-C3-C4 -179°; C2-C3-C4-S5 -97°; C3-C4-O6-C7 -178°; C4-O6-C7-C8 -180°, 2.8